Reaction thermochemistry, computed (isolated molecules, 298.15 K, ±3 kJ/mol):

reaction	type	ΔH (kJ/mol)
CC(=O)CCOC=CS + bromine (BrBr) ⇌ CC(=O)CCOC(Br)C(S)Br	addition of bromine to the C=C bond	-105.9
CC(=O)CCOC=CS + water (O) ⇌ CC(O)(O)CCOC=CS	hydration of the carbonyl group	-27.6
CC(=O)CCOC=CS + water (O) ⇌ CC(=O)CCOC(O)CS	addition of water to the C=C bond	-71.4
CC(=O)CCOC=CS + hydrogen bromide (Br) ⇌ CC(=O)CCOC(Br)CS	addition of hydrogen bromide to the C=C bond	-78.5
CC(=O)CCOC=CS + methane (C) ⇌ acetone (CC(C)=O) + CCOC=CS	exchange of groups with methane	10.0
CC(=O)CCOC=CS + water (O) ⇌ CC(=O)CCOCC(O)S	addition of water to the C=C bond	-35.8
CC(=O)CCOC=CS + methylamine (CN) ⇌ CN=C(C)CCOC=CS + water (O)	imine formation with methylamine	-1.3
CC(=O)CCOC=CS + hydrogen ([H][H]) ⇌ CC(O)CCOC=CS	hydrogenation of the C=O bond	-61.1
CC(=O)COC=CCC(=O)O + 1,3-butadiene (C=CC=C) ⇌ CC(=O)COC1CC=CCC1CC(=O)O	Diels-Alder reaction with 1,3-butadiene	-162.4
CC(=O)COC=CCC(=O)O + hydrogen chloride (Cl) ⇌ CC(=O)COC(Cl)CCC(=O)O	addition of hydrogen chloride to the C=C bond	-71.4
CC(=O)COC=CCC(=O)O + chlorine (ClCl) ⇌ O=C(O)CC=COCC(=O)CCl + hydrogen chloride (Cl)	chlorination of a saturated carbon	-101.4
CC(=O)COC=CCC(=O)O + methylamine (CN) ⇌ CN=C(C)COC=CCC(=O)O + water (O)	imine formation with methylamine	-4.3
CC(=O)COC=CCC(=O)O + hydrogen bromide (Br) ⇌ CC(=O)COC(Br)CCC(=O)O	addition of hydrogen bromide to the C=C bond	-75.0
CC(=O)COC=CCC(=O)O ⇌ CC=COCC(C)=O + carbon dioxide (O=C=O)	loss of carbon dioxide	-28.8
CC(=O)COC=CCC(=O)O + water (O) ⇌ CC(O)(O)COC=CCC(=O)O	hydration of the carbonyl group	-27.7
CC(=O)COC=CCC(=O)O + hydrogen chloride (Cl) ⇌ CC(=O)COCC(Cl)CC(=O)O	addition of hydrogen chloride to the C=C bond	-47.4
CC(=O)NC=COC[N+](=O)[O-] + water (O) ⇌ CC(=O)NC(O)COC[N+](=O)[O-]	addition of water to the C=C bond	-56.2
CC(=O)NC=COC[N+](=O)[O-] + 3 hydrogen ([H][H]) ⇌ CC(=O)NC=COCN + 2 water (O)	reduction of the nitro group with hydrogen	-440.7
CC(=O)NC=COC[N+](=O)[O-] + hydrogen ([H][H]) ⇌ CC(=O)NCCOC[N+](=O)[O-]	hydrogenation of the C=C bond	-109.0
CC(=O)NC=COC[N+](=O)[O-] + 1,3-butadiene (C=CC=C) ⇌ CC(=O)NC1CC=CCC1OC[N+](=O)[O-]	Diels-Alder reaction with 1,3-butadiene	-169.6
CC(=O)NC=COC[N+](=O)[O-] + chlorine (ClCl) ⇌ O=C(CCl)NC=COC[N+](=O)[O-] + hydrogen chloride (Cl)	chlorination of a saturated carbon	-90.3
CC(=O)NC=COC[N+](=O)[O-] + water (O) ⇌ CC(=O)NCC(O)OC[N+](=O)[O-]	addition of water to the C=C bond	-75.1
CC(=O)NC=COC[N+](=O)[O-] + bromine (BrBr) ⇌ CC(=O)NC(Br)C(Br)OC[N+](=O)[O-]	addition of bromine to the C=C bond	-101.6
CC(=O)NC=COC[N+](=O)[O-] + hydrogen chloride (Cl) ⇌ CC(=O)NCC(Cl)OC[N+](=O)[O-]	addition of hydrogen chloride to the C=C bond	-61.6